## Conformers, computed (gas phase, atoms numbered as in the SMILES, hydrogens last, ±0.1 kcal/mol)

### C#CC[C@@H](C=O)Cc1cccs1

conformer: shape | energy above the lowest (kcal/mol)
1: C2-C3-C4-C5 176°; C3-C4-C5-O6 -9°; C3-C4-C7-C8 -59°; C4-C7-C8-C9 90° | 0.00
2: C2-C3-C4-C5 -71°; C3-C4-C5-O6 -12°; C3-C4-C7-C8 61°; C4-C7-C8-C9 -99° | 0.62
3: C2-C3-C4-C5 172°; C3-C4-C5-O6 2°; C3-C4-C7-C8 174°; C4-C7-C8-C9 113° | 0.63
4: C2-C3-C4-C5 170°; C3-C4-C5-O6 144°; C3-C4-C7-C8 -53°; C4-C7-C8-C9 -81° | 0.72
5: C2-C3-C4-C5 61°; C3-C4-C5-O6 123°; C3-C4-C7-C8 61°; C4-C7-C8-C9 -113° | 0.75

### CC(=O)NC1=C[C@@H](C(F)(F)F)C1

1: C1-C2-N4-C5 178°; C2-N4-C5-C6 1°; C6-C7-C8-F9 -70° | 0.00
2: C1-C2-N4-C5 -1°; C2-N4-C5-C6 0°; C6-C7-C8-F9 50° | 0.77
3: C1-C2-N4-C5 0°; C2-N4-C5-C6 -179°; C6-C7-C8-F9 171° | 1.96